Calculated conformers (isolated molecules, atoms numbered as in the SMILES, hydrogens last, from a machine-learned potential, ±0.1 kcal/mol):

CC(=O)[C@H]1C[C@]2(C(=O)O[C@H]3CCOC3)NCC[C@]2(S)CCN1

conformer	shape	energy above the lowest (kcal/mol)
1	C1-C2-C4-C5 80°; C5-C6-C7-O8 -131°; C6-C7-O9-C10 177°; C7-O9-C10-C11 -180°; C17-C18-S19-H41 51°; hydrogen bond N22-H···O3 2.16 Å	0.00
2	C1-C2-C4-C5 50°; C5-C6-C7-O8 -113°; C6-C7-O9-C10 -178°; C7-O9-C10-C11 133°; C17-C18-S19-H41 -170°; hydrogen bond N15-H···O8 2.19 Å	0.89
3	C1-C2-C4-C5 -91°; C5-C6-C7-O8 -140°; C6-C7-O9-C10 178°; C7-O9-C10-C11 169°; C17-C18-S19-H41 -67°	2.11
4	C1-C2-C4-C5 -63°; C5-C6-C7-O8 -149°; C6-C7-O9-C10 175°; C7-O9-C10-C11 85°; C17-C18-S19-H41 170°	2.36
5	C1-C2-C4-C5 43°; C5-C6-C7-O8 -139°; C6-C7-O9-C10 174°; C7-O9-C10-C11 85°; C17-C18-S19-H41 -65°	2.78

CC(=O)[C@H]1C[C@]2(C(=O)O[C@@H]3CCOC3)NCC[C@]2(S)CCN1

conformer	shape	energy above the lowest (kcal/mol)
1	C1-C2-C4-C5 53°; C5-C6-C7-O8 -141°; C6-C7-O9-C10 175°; C7-O9-C10-C11 -169°; C17-C18-S19-H41 177°; hydrogen bond N22-H···O3 2.10 Å	0.00
2	C1-C2-C4-C5 -176°; C5-C6-C7-O8 -113°; C6-C7-O9-C10 -179°; C7-O9-C10-C11 -70°; C17-C18-S19-H41 -173°	0.10
3	C1-C2-C4-C5 -164°; C5-C6-C7-O8 71°; C6-C7-O9-C10 173°; C7-O9-C10-C11 -169°; C17-C18-S19-H41 -54°; hydrogen bond N22-H···O8 2.13 Å	0.88
4	C1-C2-C4-C5 57°; C5-C6-C7-O8 -119°; C6-C7-O9-C10 177°; C7-O9-C10-C11 -168°; C17-C18-S19-H41 51°; hydrogen bond N15-H···O8 2.18 Å; hydrogen bond N22-H···O3 2.12 Å	1.47

CC(=O)[C@H]1C[C@]2(C(=O)O[C@@H]3CCOC3)NCC[C@@]2(S)CCN1

conformer	shape	energy above the lowest (kcal/mol)
1	C1-C2-C4-C5 -143°; C5-C6-C7-O8 152°; C6-C7-O9-C10 -173°; C7-O9-C10-C11 -177°; C17-C18-S19-H41 -64°	0.00
2	C1-C2-C4-C5 -174°; C5-C6-C7-O8 45°; C6-C7-O9-C10 -180°; C7-O9-C10-C11 -172°; C17-C18-S19-H41 -65°; hydrogen bond N22-H···O8 2.06 Å	0.80
3	C1-C2-C4-C5 -97°; C5-C6-C7-O8 9°; C6-C7-O9-C10 178°; C7-O9-C10-C11 -171°; C17-C18-S19-H41 50°; hydrogen bond N22-H···O8 2.14 Å	1.67
4	C1-C2-C4-C5 -90°; C5-C6-C7-O8 153°; C6-C7-O9-C10 -172°; C7-O9-C10-C11 -173°; C17-C18-S19-H41 -60°	1.83
5	C1-C2-C4-C5 170°; C5-C6-C7-O8 -167°; C6-C7-O9-C10 -174°; C7-O9-C10-C11 -174°; C17-C18-S19-H41 75°	2.85

CC(=O)[C@H]1C[C@@]2(C(F)F)CCCC[C@H]2CCS1

conformer	shape	energy above the lowest (kcal/mol)
1	C1-C2-C4-C5 156°; C5-C6-C7-F8 -57°; C5 on C6 equatorial; C7 on C6 axial; C15 on C14 axial	0.00
2	C1-C2-C4-C5 153°; C5-C6-C7-F8 172°; C5 on C6 equatorial; C7 on C6 axial; C15 on C14 axial	0.34
3	C1-C2-C4-C5 154°; C5-C6-C7-F8 -69°; C5 on C6 equatorial; C7 on C6 axial; C15 on C14 axial	1.20
4	C1-C2-C4-C5 -64°; C5-C6-C7-F8 -58°; C5 on C6 equatorial; C7 on C6 axial; C15 on C14 axial	1.62
5	C1-C2-C4-C5 -72°; C5-C6-C7-F8 65°; C5 on C6 equatorial; C7 on C6 axial; C15 on C14 axial	2.60

CC(=O)[C@H]1C[C@@]2(C(F)F)CCCC[C@@H]2CCS1

conformer	shape	energy above the lowest (kcal/mol)
1	C1-C2-C4-C5 154°; C5-C6-C7-F8 -63°; C5 on C6 equatorial; C7 on C6 axial; C15 on C14 equatorial	0.00
2	C1-C2-C4-C5 153°; C5-C6-C7-F8 55°; C5 on C6 equatorial; C7 on C6 axial; C15 on C14 equatorial	0.17
3	C1-C2-C4-C5 102°; C5-C6-C7-F8 -63°; C5 on C6 equatorial; C7 on C6 axial; C15 on C14 equatorial	1.28
4	C1-C2-C4-C5 -59°; C5-C6-C7-F8 57°; C5 on C6 equatorial; C7 on C6 axial; C15 on C14 equatorial	1.32
5	C1-C2-C4-C5 -58°; C5-C6-C7-F8 70°; C5 on C6 equatorial; C7 on C6 axial; C15 on C14 equatorial	1.57

CC(=O)[C@H]1C[C@H]2[C@H](C(F)(F)F)CCN[C@]23CCN[C@@H]13

conformer	shape	energy above the lowest (kcal/mol)
1	C1-C2-C4-C5 -167°; C6-C7-C8-F9 179°; C5 on C6 axial; C8 on C7 axial; C16 on C15 axial; C19 on C15 equatorial	0.00
2	C1-C2-C4-C5 6°; C6-C7-C8-F9 176°; C5 on C6 axial; C8 on C7 axial; C16 on C15 axial; C19 on C15 equatorial	1.82
3	C1-C2-C4-C5 163°; C6-C7-C8-F9 54°; hydrogen bond N14-H···O3 2.09 Å	1.94
4	C1-C2-C4-C5 171°; C6-C7-C8-F9 -65°; hydrogen bond N14-H···O3 2.16 Å	2.98
5	C1-C2-C4-C5 -170°; C6-C7-C8-F9 54°	3.02